Bond dissociation enthalpy by substituent, computed (gas phase, 298.15 K, machine-learned potential, ±0.02 eV):

substituent	molecule	product	bond dissociation enthalpy (eV)
trifluoromethyl	CC(C)(CC(F)(F)F)c1ccccc1	[CH2]C(C)(CC(F)(F)F)c1ccccc1 + [H]	4.451
methoxycarbonyl	COC(=O)CC(C)(C)c1ccccc1	[CH2]C(C)(CC(=O)OC)c1ccccc1 + [H]	4.436
phenyl	CC(C)(Cc1ccccc1)c1ccccc1	[CH2]C(C)(Cc1ccccc1)c1ccccc1 + [H]	4.442
dimethylamino	CN(C)CC(C)(C)c1ccccc1	[CH2]C(C)(CN(C)C)c1ccccc1 + [H]	4.403
cyano	CC(C)(CC#N)c1ccccc1	[CH2]C(C)(CC#N)c1ccccc1 + [H]	4.459
vinyl	C=CCC(C)(C)c1ccccc1	[CH2]C(C)(CC=C)c1ccccc1 + [H]	4.425
ethyl	CCCC(C)(C)c1ccccc1	[CH2]C(C)(CCC)c1ccccc1 + [H]	4.427
acetoxy	CC(=O)OCC(C)(C)c1ccccc1	[CH2]C(C)(COC(C)=O)c1ccccc1 + [H]	4.434
cyclopropyl	CC(C)(CC1CC1)c1ccccc1	[CH2]C(C)(CC1CC1)c1ccccc1 + [H]	4.426
aminomethyl	CC(C)(CCN)c1ccccc1	[CH2]C(C)(CCN)c1ccccc1 + [H]	4.429
tert-butyl	CC(C)(C)CC(C)(C)c1ccccc1	[CH2]C(C)(CC(C)(C)C)c1ccccc1 + [H]	4.381
methylthio	CSCC(C)(C)c1ccccc1	[CH2]C(C)(CSC)c1ccccc1 + [H]	4.409
carboxy	CC(C)(CC(=O)O)c1ccccc1	[CH2]C(C)(CC(=O)O)c1ccccc1 + [H]	4.429
acetyl	CC(=O)CC(C)(C)c1ccccc1	[CH2]C(C)(CC(C)=O)c1ccccc1 + [H]	4.416
hydroxy	CC(C)(CO)c1ccccc1	[CH2]C(C)(CO)c1ccccc1 + [H]	4.415
formyl	CC(C)(CC=O)c1ccccc1	[CH2]C(C)(CC=O)c1ccccc1 + [H]	4.448
methoxy	COCC(C)(C)c1ccccc1	[CH2]C(C)(COC)c1ccccc1 + [H]	4.417
nitro	CC(C)(C[N+](=O)[O-])c1ccccc1	[CH2]C(C)(C[N+](=O)[O-])c1ccccc1 + [H]	4.446
methyl	CCC(C)(C)c1ccccc1	[CH2]C(C)(CC)c1ccccc1 + [H]	4.440
acetamido	CC(=O)NCC(C)(C)c1ccccc1	[CH2]C(C)(CNC(C)=O)c1ccccc1 + [H]	4.422

substituent	molecule	product	bond dissociation enthalpy (eV)
carboxy	CC(=O)ON1CCN(C(=O)O)CC1	CC(=O)ON1C[CH]N(C(=O)O)CC1 + [H]	4.127
amino	CC(=O)ON1CCN(N)CC1	CC(=O)ON1C[CH]N(N)CC1 + [H]	4.081
hydroxymethyl	CC(=O)ON1CCN(CO)CC1	CC(=O)ON1C[CH]N(CO)CC1 + [H]	4.023
acetoxy	CC(=O)ON1CCN(OC(C)=O)CC1	CC(=O)ON1[CH]CN(OC(C)=O)CC1 + [H]	4.115
trifluoromethyl	CC(=O)ON1CCN(C(F)(F)F)CC1	CC(=O)ON1C[CH]N(C(F)(F)F)CC1 + [H]	4.152
methyl	CC(=O)ON1CCN(C)CC1	CC(=O)ON1C[CH]N(C)CC1 + [H]	4.004
formyl	CC(=O)ON1CCN(C=O)CC1	CC(=O)ON1C[CH]N(C=O)CC1 + [H]	4.116
methylthio	CSN1CCN(OC(C)=O)CC1	CSN1[CH]CN(OC(C)=O)CC1 + [H]	4.088
hydroxy	CC(=O)ON1CCN(O)CC1	CC(=O)ON1C[CH]N(O)CC1 + [H]	4.158
nitro	CC(=O)ON1CCN([N+](=O)[O-])CC1	CC(=O)ON1C[CH]N([N+](=O)[O-])CC1 + [H]	4.081
dimethylamino	CC(=O)ON1CCN(N(C)C)CC1	CC(=O)ON1C[CH]N(N(C)C)CC1 + [H]	4.047
mercapto	CC(=O)ON1CCN(S)CC1	CC(=O)ON1C[CH]N(S)CC1 + [H]	4.079
H	CC(=O)ON1CCNCC1	CC(=O)ON1C[CH]NCC1 + [H]	4.017
cyclopropyl	CC(=O)ON1CCN(C2CC2)CC1	CC(=O)ON1C[CH]N(C2CC2)CC1 + [H]	4.067
isopropyl	CC(=O)ON1CCN(C(C)C)CC1	CC(=O)ON1C[CH]N(C(C)C)CC1 + [H]	3.999
methoxy	CON1CCN(OC(C)=O)CC1	CON1[CH]CN(OC(C)=O)CC1 + [H]	4.182
acetyl	CC(=O)ON1CCN(C(C)=O)CC1	CC(=O)ON1C[CH]N(C(C)=O)CC1 + [H]	4.050
acetamido	CC(=O)NN1CCN(OC(C)=O)CC1	CC(=O)NN1[CH]CN(OC(C)=O)CC1 + [H]	4.116
tert-butyl	CC(=O)ON1CCN(C(C)(C)C)CC1	CC(=O)ON1C[CH]N(C(C)(C)C)CC1 + [H]	4.000
ethynyl	C#CN1CCN(OC(C)=O)CC1	C#CN1[CH]CN(OC(C)=O)CC1 + [H]	4.100

substituent	molecule	product	bond dissociation enthalpy (eV)
ethyl	CCCCCCCc1ccccc1	[CH2]CCCCC + [CH2]c1ccccc1	3.350
ethynyl	C#CCCCCCc1ccccc1	C#CCCC[CH2] + [CH2]c1ccccc1	3.356
chloro	ClCCCCCc1ccccc1	[CH2]CCCCl + [CH2]c1ccccc1	3.344
methylsulfonyl	CS(=O)(=O)CCCCCc1ccccc1	[CH2]CCCS(C)(=O)=O + [CH2]c1ccccc1	3.377
acetyl	CC(=O)CCCCCc1ccccc1	[CH2]CCCC(C)=O + [CH2]c1ccccc1	3.348
carbamoyl	NC(=O)CCCCCc1ccccc1	[CH2]CCCC(N)=O + [CH2]c1ccccc1	3.416
cyano	N#CCCCCCc1ccccc1	[CH2]CCCC#N + [CH2]c1ccccc1	3.358
fluoro	FCCCCCc1ccccc1	[CH2]CCCF + [CH2]c1ccccc1	3.356
vinyl	C=CCCCCCc1ccccc1	[CH2]CCCC=C + [CH2]c1ccccc1	3.352
trifluoromethyl	FC(F)(F)CCCCCc1ccccc1	[CH2]CCCC(F)(F)F + [CH2]c1ccccc1	3.358
mercapto	SCCCCCc1ccccc1	[CH2]CCCS + [CH2]c1ccccc1	3.353
nitro	O=[N+]([O-])CCCCCc1ccccc1	[CH2]CCC[N+](=O)[O-] + [CH2]c1ccccc1	3.371
cyclopropyl	c1ccc(CCCCCC2CC2)cc1	[CH2]c1ccccc1 + [CH2]CCCC1CC1	3.361
isopropyl	CC(C)CCCCCc1ccccc1	[CH2]CCCC(C)C + [CH2]c1ccccc1	3.348
methylthio	CSCCCCCc1ccccc1	[CH2]CCCSC + [CH2]c1ccccc1	3.355
hydroxymethyl	OCCCCCCc1ccccc1	[CH2]CCCCO + [CH2]c1ccccc1	3.356
phenyl	c1ccc(CCCCCc2ccccc2)cc1	[CH2]c1ccccc1 + [CH2]CCCc1ccccc1	3.355
dimethylamino	CN(C)CCCCCc1ccccc1	[CH2]CCCN(C)C + [CH2]c1ccccc1	3.350
formyl	O=CCCCCCc1ccccc1	[CH2]CCCC=O + [CH2]c1ccccc1	3.368
tert-butyl	CC(C)(C)CCCCCc1ccccc1	[CH2]CCCC(C)(C)C + [CH2]c1ccccc1	3.348